Vibrations, computed (isolated molecules, harmonic):

Fc1ccc([C@@H](Br)CC[SiH3])cc1, C9H12BrFSi

Harmonic vibrations (cm^-1): 28, 40, 64, 94, 96, 152, 166, 208, 210, 269, 346, 406, 421, 442, 513, 524, 539, 616, 636, 674, 731, 740, 778, 790, 829, 850, 858, 947, 956, 962, 965, 968, 977, 1033, 1036, 1059, 1110, 1150, 1178, 1183, 1212, 1246, 1269, 1294, 1322, 1332, 1359, 1385, 1453, 1459, 1497, 1553, 1644, 1658, 2246, 2247, 2255, 3027, 3047, 3072, 3092, 3109, 3183, 3189, 3217, 3218
Zero-point energy: 479 kJ/mol
Entropy at 298.15 K (vibrations below 60 cm^-1 counted as 60): 486.9 J/(mol K)
Rotational constants (GHz): 0.558, 0.376, 0.249

CCn1cnc(C(F)F)n1, C5H7F2N3

Harmonic vibrations (cm^-1): 36, 56, 104, 162, 176, 235, 313, 398, 417, 464, 587, 664, 701, 783, 803, 831, 873, 986, 1018, 1057, 1108, 1111, 1130, 1154, 1232, 1276, 1356, 1370, 1385, 1389, 1402, 1423, 1472, 1494, 1500, 1517, 1525, 1572, 3054, 3077, 3119, 3123, 3137, 3150, 3262
Zero-point energy: 341 kJ/mol
Entropy at 298.15 K (vibrations below 60 cm^-1 counted as 60): 402.7 J/(mol K)
Rotational constants (GHz): 3.281, 0.713, 0.668

CC(=O)OCNCC(F)(F)F, C5H8F3NO2

Harmonic vibrations (cm^-1): 29, 43, 52, 80, 99, 141, 203, 237, 341, 361, 408, 422, 531, 542, 560, 609, 667, 704, 788, 850, 863, 952, 966, 1010, 1036, 1074, 1126, 1197, 1213, 1246, 1282, 1301, 1322, 1361, 1404, 1430, 1448, 1480, 1488, 1492, 1505, 1534, 1790, 3028, 3065, 3104, 3111, 3142, 3170, 3182, 3568
Zero-point energy: 374 kJ/mol
Entropy at 298.15 K (vibrations below 60 cm^-1 counted as 60): 451.6 J/(mol K)
Rotational constants (GHz): 2.342, 0.474, 0.463

N#Cc1nnc(Br)s1, C3BrN3S

Harmonic vibrations (cm^-1): 88, 123, 235, 243, 310, 450, 492, 560, 574, 614, 683, 773, 1052, 1100, 1193, 1399, 1453, 2291
Zero-point energy: 82 kJ/mol
Entropy at 298.15 K (vibrations below 60 cm^-1 counted as 60): 363.2 J/(mol K)
Rotational constants (GHz): 5.280, 0.564, 0.509

OCC[C@@H]1Cc2nn[nH]c21, C6H9N3O

Harmonic vibrations (cm^-1): 75, 88, 130, 157, 243, 289, 302, 408, 449, 527, 565, 670, 708, 714, 754, 834, 895, 947, 958, 974, 1020, 1041, 1072, 1101, 1108, 1134, 1183, 1191, 1216, 1222, 1283, 1319, 1336, 1376, 1394, 1409, 1421, 1480, 1481, 1514, 1517, 1614, 3019, 3034, 3059, 3070, 3075, 3100, 3130, 3675, 3836
Zero-point energy: 407 kJ/mol
Entropy at 298.15 K (vibrations below 60 cm^-1 counted as 60): 391.1 J/(mol K)
Rotational constants (GHz): 2.476, 1.081, 0.797

CC[C@@]1(N)SC[C@@](O)(OC(F)(F)F)[C@@H](C(F)F)[C@@]1(C)SCNC, C12H21F5N2O2S2

Harmonic vibrations (cm^-1): 44, 55, 61, 69, 82, 82, 104, 109, 137, 146, 163, 179, 194, 198, 207, 221, 229, 234, 253, 261, 280, 299, 311, 328, 332, 339, 346, 356, 372, 382, 394, 406, 418, 427, 447, 467, 479, 519, 537, 558, 582, 621, 626, 639, 664, 674, 729, 764, 773, 782, 794, 820, 866, 875, 883, 908, 919, 945, 985, 991, 1000, 1029, 1039, 1067, 1082, 1096, 1102, 1127, 1134, 1148, 1155, 1155, 1169, 1171, 1183, 1206, 1223, 1241, 1268, 1290, 1303, 1314, 1318, 1319, 1325, 1340, 1351, 1395, 1407, 1414, 1420, 1428, 1444, 1446, 1463, 1472, 1488, 1497, 1504, 1505, 1513, 1517, 1523, 1531, 1663, 2996, 3039, 3050, 3051, 3054, 3062, 3079, 3090, 3108, 3124, 3128, 3128, 3143, 3152, 3154, 3157, 3170, 3497, 3570, 3577, 3820
Zero-point energy: 914 kJ/mol
Entropy at 298.15 K (vibrations below 60 cm^-1 counted as 60): 681.3 J/(mol K)
Rotational constants (GHz): 0.363, 0.160, 0.146